Electron affinities of radicals, calculated (gas phase, 298.15 K, ±0.5 kcal/mol):

radical	anion	electron affinity (kcal/mol)
CN(C)c1cncc([S])c1	CN(C)c1cncc([S-])c1	57.9